# Geometry of CS[C@@]1(C(=O)[C@H]2C[C@H](N[C@@H](O)NN)[C@@H](C)O2)CCOS1, C11H21N3O4S2 (calculated, isolated molecules, Å, at the energy minimum)

41
CS[C@@]1(C(=O)[C@H]2C[C@H](N[C@@H](O)NN)[C@@H](C)O2)CCOS1 C11H21N3O4S2
C -0.32 0.56 -3.05
H -1.22 -0.32 -0.76
H -0.79 1.36 2.48
H 2.14 -0.95 -2.18
C 0.33 -0.36 1.74
N 0.07 -1.85 4.22
H 0.37 2.45 -3.79
C 0.68 -0.60 0.27
S -2.15 0.72 -3.05
H -0.99 2.40 -5.83
C -1.06 1.57 -5.13
H 0.16 -1.21 6.09
C -1.06 -1.25 3.55
N -0.13 -2.05 5.61
H 1.84 1.86 1.00
C 1.82 -1.24 -3.17
C -0.06 1.12 1.70
H -1.12 -2.19 5.80
O -2.18 1.84 -4.29
H 0.26 -2.75 3.79
H 1.68 -0.24 0.07
H -1.22 -0.27 4.01
C -0.35 0.26 -0.47
H 0.77 3.10 1.64
C 0.25 0.95 -1.69
H 2.10 -2.28 -3.35
H 1.01 1.07 -4.69
O 1.17 1.73 -1.59
H 1.16 -0.55 2.40
C 0.13 1.47 -4.20
C 1.11 2.07 1.78
H -1.63 -0.95 1.66
H -2.23 -2.74 3.25
O -0.77 1.26 0.46
H -1.22 0.63 -5.67
H 2.29 -0.61 -3.92
H 0.60 -1.65 0.00
S 0.02 -1.20 -3.33
H 1.59 1.99 2.75
O -2.28 -1.93 3.75
N -0.78 -1.23 2.14

Rotational constants (GHz): 0.584, 0.132, 0.131